Conformers, calculated (gas phase, atoms numbered as in the SMILES, hydrogens last, ±0.4 kJ/mol)

C[S@@](=O)/C=C/S:

conformer  shape                                 energy above the lowest (kJ/mol)
1          C1-S2-C4-C5 -116°; C4-C5-S6-H12 175°  0.00
2          C1-S2-C4-C5 -116°; C4-C5-S6-H12 -1°   0.19
3          C1-S2-C4-C5 125°; C4-C5-S6-H12 0°     6.00
4          C1-S2-C4-C5 125°; C4-C5-S6-H12 -176°  7.27

C[S@@](=O)/C=C/[Si](C)(C)C:

conformer  shape                                 energy above the lowest (kJ/mol)
1          C1-S2-C4-C5 -118°; C4-C5-Si6-C7 121°  0.00
2          C1-S2-C4-C5 112°; C4-C5-Si6-C7 115°   8.69

C[S@@](=O)/C=C/c1ccncc1:

conformer  shape                               energy above the lowest (kJ/mol)
1          C1-S2-C4-C5 -118°; C4-C5-C6-C7 3°   0.00
2          C1-S2-C4-C5 -118°; C4-C5-C6-C7 15°  0.07
3          C1-S2-C4-C5 120°; C4-C5-C6-C7 -6°   8.00

C[S@@](=O)/C=C\c1ccncc1:

conformer  shape                                energy above the lowest (kJ/mol)
1          C1-S2-C4-C5 153°; C4-C5-C6-C7 -143°  0.00
2          C1-S2-C4-C5 83°; C4-C5-C6-C7 9°      1.31
3          C1-S2-C4-C5 -62°; C4-C5-C6-C7 155°   9.30